# Tautomers, calculated (isolated molecules, 298.15 K, ±0.8 kcal/mol)

tautomer A: tautomer B, ΔH (A to B) (kcal/mol), ΔG (A to B) (kcal/mol), B at equilibrium (%)
O=C1C=Cc2cccc(O)c2C1: Oc1ccc2cccc(O)c2c1, -8.6, -8.0, >99
O=C(N=c1cc2ccccc2c[nH]1)Nc1ccoc1: O=C(Nc1ccoc1)Nc1cc2ccccc2cn1, -9.9, -10.3, >99
OC(=Nc1ccoc1)N=c1cc2ccccc2c[nH]1: O=C(Nc1ccoc1)Nc1cc2ccccc2cn1, -22.8, -23.3, >99
OC(=Nc1cc2ccccc2cn1)Nc1ccoc1: O=C(Nc1ccoc1)Nc1cc2ccccc2cn1, -8.9, -9.1, >99
OC(=Nc1ccoc1)Nc1cc2ccccc2cn1: O=C(Nc1ccoc1)Nc1cc2ccccc2cn1, -15.4, -15.3, >99
COC(O)=CBCc1ccccc1: COC(=O)CBCc1ccccc1, -13.7, -14.1, >99
C#Cc1ccc(OC(=C)O)cc1: C#Cc1ccc(OC(C)=O)cc1, -24.4, -24.8, >99